**Heats of reaction, calculated (gas phase, 298.15 K, from a machine-learned potential, ±3 kJ/mol)**

reaction,ΔH (kJ/mol),ΔG (kJ/mol)
NCC1CC(N)OC1=O + ClCl = NCC1C(=O)OC(N)C1Cl + Cl,-111,-109